## Calculated vibrations (isolated molecules, harmonic)

### CO/C(=N/c1nc([Si](C)(C)C)no1)c1ccncc1, C12H16N4O2Si

Vibrational wavenumbers, cm⁻¹: 13, 23, 41, 51, 61, 87, 103, 125, 135, 143, 155, 165, 172, 190, 193, 199, 227, 246, 265, 289, 341, 363, 384, 398, 451, 497, 561, 610, 642, 672, 679, 683, 706, 712, 714, 724, 762, 776, 780, 808, 849, 859, 871, 873, 887, 892, 896, 986, 993, 1006, 1008, 1013, 1066, 1092, 1111, 1168, 1184, 1226, 1243, 1253, 1280, 1289, 1292, 1299, 1339, 1354, 1379, 1441, 1454, 1459, 1460, 1467, 1468, 1477, 1479, 1490, 1494, 1506, 1531, 1584, 1610, 1644, 1716, 3029, 3031, 3034, 3066, 3113, 3115, 3117, 3118, 3121, 3125, 3151, 3179, 3181, 3184, 3199, 3218
Zero-point energy: 7.385 eV
Entropy at 298.15 K (vibrations below 60 cm^-1 counted as 60): 619.5 J/(mol K)
Rotational constants (GHz): 0.507, 0.228, 0.183

### CO/C(=N\c1nc([Si](C)(C)C)no1)c1ccncc1, C12H16N4O2Si

Vibrational wavenumbers, cm⁻¹: 16, 26, 30, 42, 52, 86, 98, 113, 138, 145, 157, 168, 183, 190, 201, 203, 251, 264, 276, 290, 338, 372, 385, 409, 420, 455, 528, 638, 662, 674, 676, 684, 700, 713, 715, 738, 760, 776, 780, 805, 856, 857, 871, 872, 875, 896, 897, 989, 992, 997, 1008, 1010, 1054, 1089, 1104, 1165, 1184, 1227, 1239, 1258, 1278, 1288, 1292, 1299, 1335, 1351, 1357, 1440, 1455, 1459, 1461, 1467, 1468, 1478, 1482, 1488, 1506, 1514, 1530, 1568, 1614, 1645, 1735, 3029, 3031, 3035, 3055, 3113, 3115, 3116, 3118, 3121, 3125, 3149, 3177, 3180, 3183, 3224, 3229
Zero-point energy: 7.384 eV
Entropy at 298.15 K (vibrations below 60 cm^-1 counted as 60): 619.7 J/(mol K)
Rotational constants (GHz): 0.926, 0.138, 0.134

### CO/C(=N/c1ncn[nH]1)c1cc(CN)cnn1, C9H11N7O

Vibrational wavenumbers, cm⁻¹: 19, 40, 51, 74, 84, 116, 132, 163, 197, 209, 230, 262, 267, 313, 357, 414, 420, 442, 478, 540, 583, 596, 632, 686, 708, 738, 768, 788, 847, 866, 900, 910, 942, 965, 976, 1007, 1016, 1042, 1065, 1084, 1112, 1124, 1149, 1184, 1184, 1213, 1215, 1229, 1265, 1298, 1309, 1324, 1354, 1412, 1426, 1437, 1453, 1486, 1493, 1506, 1507, 1525, 1584, 1592, 1639, 1664, 1721, 2999, 3062, 3065, 3148, 3174, 3182, 3221, 3270, 3509, 3600, 3683
Zero-point energy: 5.904 eV
Entropy at 298.15 K (vibrations below 60 cm^-1 counted as 60): 524.8 J/(mol K)
Rotational constants (GHz): 0.657, 0.344, 0.272